A distorted molecule, computed positions (Å) and forces (eV/Å, ±0.009). Atoms in the order of the SMILES, hydrogens last

## C=CC[C@@H](O)/C=C/C(=O)c1ccc(N)cc1

Energy above the relaxed shape: 0.60 eV

atom x y z Fx Fy Fz
C1 5.26 -1.26 -1.62 -0.35 -1.30 0.36
C2 4.92 -0.04 -1.26 -0.92 -0.87 0.76
C3 3.79 0.26 -0.33 -0.25 0.41 0.14
C4 2.58 0.87 -1.06 0.94 -0.87 -1.43
O5 2.12 -0.07 -2.09 -3.45 2.46 3.00
C6 1.50 1.24 -0.14 0.91 0.64 0.02
C7 0.29 0.75 -0.18 0.32 -1.17 -1.50
C8 -0.67 1.18 0.78 -2.51 -0.45 1.01
O9 -0.48 2.13 1.51 0.22 0.77 0.59
C10 -1.99 0.43 0.87 -0.88 2.35 1.01
C11 -3.05 1.03 1.63 1.08 0.41 0.35
C12 -4.28 0.41 1.78 0.79 1.04 0.05
C13 -4.52 -0.76 1.10 -0.53 -2.63 -0.50
N14 -5.72 -1.48 1.30 -0.34 -0.04 -0.98
C15 -3.51 -1.38 0.34 0.10 1.41 -0.04
C16 -2.29 -0.71 0.20 0.24 -1.91 -0.58
H17 4.76 -2.16 -1.20 0.29 0.77 -0.31
H18 6.07 -1.46 -2.30 0.25 0.05 -0.23
H19 5.44 0.78 -1.66 0.71 1.22 -0.61
H20 4.12 0.96 0.44 -0.01 0.13 0.00
H21 3.46 -0.63 0.20 -0.04 -0.34 -0.03
H22 2.97 1.76 -1.59 -0.30 -0.02 0.17
H23 2.86 -0.39 -2.47 3.59 -1.64 -1.94
H24 1.74 2.00 0.60 0.03 -0.14 -0.01
H25 0.04 0.02 -0.94 -0.01 0.04 0.16
H26 -2.84 1.99 2.15 -0.16 -0.83 -0.40
H27 -5.05 0.84 2.42 0.04 0.01 -0.13
H28 -5.96 -2.12 0.50 0.30 1.02 1.19
H29 -6.50 -0.89 1.56 0.26 -0.41 -0.22
H30 -3.65 -2.28 -0.23 -0.31 -0.10 0.21
H31 -1.53 -1.19 -0.40 -0.01 -0.01 -0.09